## Isomers (calculated, isolated molecules, 298.15 K, ±0.3 kcal/mol)

### C13H14FNO2

| isomer | ΔH relative to the lowest isomer listed (kcal/mol) |
| --- | --- |
| O=Cc1cncc(O[C@@H]2C[C@@]3(F)CCC[C@H]23)c1 | 23.6 |
| O=Cc1cncc(O[C@@H]2C[C@]3(F)CCC[C@@H]23)c1 | 19.7 |
| O=Cc1cncc(O[C@@H]2C[C@]3(F)CCC[C@H]23)c1 | 0.1 |
| O=Cc1cncc(O[C@@H]2C[C@@]3(F)CCC[C@@H]23)c1 | 0.0 |

### C15H22N2O2S

| isomer | ΔH relative to the lowest isomer listed (kcal/mol) |
| --- | --- |
| CC(C)[C@@H]1CN[C@@H]2CC[C@]21NS(=O)(=O)c1ccccc1 | 25.1 |
| CC(C)[C@@H]1CN[C@H]2CC[C@]21NS(=O)(=O)c1ccccc1 | 3.1 |
| CC(C)[C@@H]1CN[C@@H]2CC[C@@]21NS(=O)(=O)c1ccccc1 | 0.0 |

### C6H9NOS

| isomer | ΔH relative to the lowest isomer listed (kcal/mol) |
| --- | --- |
| C#CC[C@@H](CSC)N=O | 90.5 |
| C#CCC[C@@H](N=O)SC | 89.7 |
| CC#CC[C@@H](N=O)SC | 85.8 |
| C#CCOC(=N)CSC | 47.9 |
| C#CCC(=N)OCSC | 46.2 |
| C#CCN(C=O)CSC | 39.3 |
| CC#CCC(=N)OCS | 38.5 |
| C#CCCN(C=O)CS | 35.9 |
| C=CC[C@@H](C#N)[S@](C)=O | 34.1 |
| CC#CCN(C=O)CS | 33.6 |
| CS[C@@H](CC#N)CC=O | 9.4 |
| CC(=O)C[C@@H](C#N)CS | 0.0 |